# Calculated conformers of Cc1ccc(CC(=N)F)cc1 (gas phase, atoms numbered as in the SMILES, hydrogens last, from a machine-learned potential, ±0.004 eV)

conformer	shape	ΔE (eV)
1	C4-C5-C6-C7 -83°; C5-C6-C7-N8 -1°	0.000
2	C4-C5-C6-C7 -101°; C5-C6-C7-N8 -111°	0.001
3	C4-C5-C6-C7 101°; C5-C6-C7-N8 115°	0.091
4	C4-C5-C6-C7 -75°; C5-C6-C7-N8 114°	0.091
5	C4-C5-C6-C7 -106°; C5-C6-C7-N8 66°	0.137